Vibrations of NCc1ccccc1C(=O)N[C@H]1C[C@H]2CCO[C@H]2c2cncnc21, C18H20N4O2, computed (gas phase, harmonic)

Vibrational wavenumbers, cm⁻¹: 19, 22, 42, 51, 74, 101, 117, 142, 152, 160, 176, 197, 228, 231, 263, 302, 325, 336, 348, 382, 389, 396, 434, 456, 464, 509, 529, 548, 578, 605, 628, 663, 671, 703, 707, 714, 768, 784, 793, 798, 817, 830, 856, 863, 875, 903, 905, 922, 947, 954, 978, 981, 996, 1006, 1007, 1012, 1040, 1044, 1061, 1069, 1086, 1112, 1118, 1131, 1151, 1167, 1169, 1176, 1186, 1189, 1211, 1221, 1232, 1242, 1252, 1269, 1286, 1287, 1294, 1306, 1312, 1329, 1339, 1344, 1351, 1367, 1382, 1385, 1392, 1405, 1423, 1445, 1483, 1484, 1494, 1503, 1522, 1525, 1528, 1607, 1610, 1619, 1630, 1641, 1653, 1707, 2963, 3006, 3020, 3021, 3035, 3062, 3070, 3099, 3102, 3119, 3133, 3167, 3173, 3178, 3188, 3201, 3211, 3345, 3500, 3593
Zero-point energy: 9.957 eV
Entropy at 298.15 K (vibrations below 60 cm^-1 counted as 60): 603.5 J/(mol K)
Rotational constants (GHz): 0.466, 0.143, 0.117